Vibrations, calculated (isolated molecules, harmonic)

Cc1ccc(/C(O)=C\C(=O)CC(F)F)cc1, C12H12F2O2:

Frequencies (harmonic, cm-1): 18, 23, 28, 39, 71, 88, 119, 161, 169, 201, 246, 268, 322, 346, 368, 410, 434, 464, 472, 507, 556, 574, 592, 635, 672, 703, 733, 757, 824, 841, 848, 854, 906, 964, 970, 990, 1010, 1035, 1042, 1065, 1078, 1121, 1134, 1152, 1170, 1205, 1240, 1244, 1244, 1292, 1319, 1340, 1346, 1399, 1418, 1434, 1438, 1447, 1465, 1495, 1501, 1554, 1613, 1660, 1671, 1742, 3042, 3058, 3109, 3114, 3130, 3145, 3170, 3179, 3186, 3187, 3213, 3807
Zero-point energy: 136.4 kcal/mol
Entropy at 298.15 K (vibrations below 60 cm^-1 counted as 60): 532.5 J/(mol K)
Rotational constants (GHz): 0.979, 0.238, 0.204

Cc1ccc(/C(O)=C\C(=O)C[C@H]2CO2)cc1, C13H14O3:

Frequencies (harmonic, cm-1): 11, 23, 39, 65, 84, 104, 153, 162, 188, 196, 260, 284, 343, 363, 391, 408, 422, 427, 466, 500, 578, 611, 630, 668, 674, 743, 750, 774, 826, 846, 862, 868, 870, 896, 940, 978, 996, 1002, 1010, 1040, 1065, 1073, 1107, 1124, 1136, 1170, 1176, 1202, 1207, 1218, 1242, 1263, 1290, 1304, 1321, 1343, 1374, 1416, 1419, 1436, 1444, 1485, 1496, 1500, 1529, 1551, 1613, 1660, 1695, 1699, 3041, 3057, 3109, 3120, 3125, 3132, 3132, 3172, 3180, 3184, 3188, 3214, 3230, 3820
Zero-point energy: 152.6 kcal/mol
Entropy at 298.15 K (vibrations below 60 cm^-1 counted as 60): 522.1 J/(mol K)
Rotational constants (GHz): 0.759, 0.403, 0.293

Cc1ccc(CC(=O)/C=C(/O)C(=O)O)cc1, C12H12O4:

Frequencies (harmonic, cm-1): 18, 22, 29, 32, 79, 124, 133, 183, 212, 276, 297, 326, 377, 398, 413, 416, 444, 458, 517, 537, 595, 648, 658, 710, 737, 760, 789, 812, 815, 827, 855, 857, 882, 946, 963, 976, 988, 1012, 1028, 1041, 1066, 1118, 1137, 1204, 1217, 1224, 1245, 1273, 1307, 1323, 1329, 1350, 1371, 1419, 1445, 1473, 1476, 1497, 1502, 1538, 1555, 1623, 1644, 1665, 1711, 1793, 2905, 3040, 3057, 3108, 3123, 3130, 3168, 3168, 3183, 3184, 3186, 3539
Zero-point energy: 137.9 kcal/mol
Entropy at 298.15 K (vibrations below 60 cm^-1 counted as 60): 512.6 J/(mol K)
Rotational constants (GHz): 1.034, 0.247, 0.231

Cc1ccc(CC(=O)/C=C(\O)C(=O)O)cc1, C12H12O4:

Frequencies (harmonic, cm-1): 3, 17, 28, 31, 70, 113, 139, 143, 172, 265, 295, 304, 363, 382, 411, 414, 454, 492, 523, 545, 579, 632, 650, 677, 713, 738, 779, 789, 829, 845, 854, 866, 899, 916, 919, 965, 967, 987, 1013, 1041, 1065, 1114, 1127, 1142, 1204, 1218, 1224, 1244, 1269, 1305, 1327, 1350, 1384, 1410, 1419, 1439, 1446, 1478, 1497, 1502, 1554, 1624, 1658, 1665, 1708, 1842, 3040, 3061, 3108, 3126, 3130, 3168, 3168, 3169, 3184, 3186, 3237, 3737
Zero-point energy: 137.7 kcal/mol
Entropy at 298.15 K (vibrations below 60 cm^-1 counted as 60): 519.8 J/(mol K)
Rotational constants (GHz): 0.886, 0.260, 0.230

Cc1ccc(CC(=O)/C=C(\O)C(F)F)cc1, C12H12F2O2:

Frequencies (harmonic, cm-1): 14, 18, 30, 32, 52, 108, 127, 134, 172, 262, 285, 294, 322, 372, 395, 413, 445, 457, 511, 531, 590, 611, 651, 702, 722, 772, 790, 821, 831, 854, 866, 914, 921, 958, 964, 978, 987, 1012, 1041, 1066, 1120, 1123, 1140, 1149, 1204, 1206, 1222, 1244, 1269, 1306, 1328, 1350, 1378, 1390, 1419, 1422, 1445, 1475, 1478, 1496, 1503, 1554, 1624, 1663, 1668, 1712, 3040, 3057, 3106, 3108, 3123, 3129, 3167, 3168, 3183, 3185, 3241, 3250
Zero-point energy: 136.8 kcal/mol
Entropy at 298.15 K (vibrations below 60 cm^-1 counted as 60): 524.9 J/(mol K)
Rotational constants (GHz): 0.880, 0.255, 0.223

Cc1ccc(CC(=O)/C=C(/O)[C@H]2CO2)cc1, C13H14O3:

Frequencies (harmonic, cm-1): 20, 23, 28, 38, 71, 83, 136, 176, 181, 259, 274, 282, 319, 367, 382, 397, 413, 454, 514, 570, 636, 651, 659, 690, 710, 730, 772, 792, 827, 843, 854, 855, 872, 916, 945, 956, 965, 987, 1010, 1031, 1041, 1065, 1092, 1108, 1134, 1159, 1167, 1203, 1208, 1224, 1244, 1265, 1278, 1299, 1324, 1343, 1355, 1390, 1418, 1444, 1470, 1479, 1497, 1502, 1528, 1554, 1623, 1664, 1671, 1739, 3038, 3056, 3104, 3121, 3123, 3127, 3165, 3167, 3181, 3184, 3196, 3221, 3231, 3651
Zero-point energy: 152.6 kcal/mol
Entropy at 298.15 K (vibrations below 60 cm^-1 counted as 60): 524.4 J/(mol K)
Rotational constants (GHz): 1.073, 0.234, 0.226